Torsional energies (computed, isolated molecules, the rest relaxed at each angle, atoms numbered as in the SMILES, hydrogens last, from a machine-learned potential, ±0.4 kJ/mol):

COCc1cccc(C)c1:

C1-O2-C3-C4 angle (degrees): relative energy (kJ/mol)
0: 20
15: 18
30: 12
45: 5
60: 0
75: 0
90: 4
105: 8
120: 11
135: 10
150: 7
165: 3
180: 2
195: 3
210: 7
225: 10
240: 11
255: 8
270: 4
285: 0
300: 0
315: 5
330: 12
345: 18

CS[C@@H]1NC(=O)[C@@H]1C(C)C:

C1-S2-C3-N4 angle (degrees): relative energy (kJ/mol)
0: 12
15: 7
30: 2
45: 1
60: 3
75: 10
90: 20
105: 32
120: 39
135: 38
150: 27
165: 15
180: 9
195: 6
210: 2
225: 3
240: 5
255: 3
270: 1
285: 0
300: 1
315: 5
330: 10
345: 13

cyclohexanol, OC1CCCCC1:

H8-O1-C2-C3 angle (degrees): relative energy (kJ/mol)
0: 4
15: 3
30: 2
45: 0
60: 0
75: 1
90: 2
105: 4
120: 4
135: 4
150: 2
165: 0
180: 0
195: 0
210: 2
225: 4
240: 4
255: 4
270: 2
285: 1
300: 0
315: 0
330: 2
345: 3

C[S@@](=O)C[SiH3]:

C1-S2-C4-Si5 angle (degrees): relative energy (kJ/mol)
0: 18
15: 16
30: 11
45: 5
60: 3
75: 3
90: 5
105: 9
120: 13
135: 14
150: 11
165: 7
180: 4
195: 2
210: 2
225: 4
240: 5
255: 3
270: 0
285: 1
300: 5
315: 7
330: 12
345: 16

CSc1cc([C@@H]2CO2)on1:

C1-S2-C3-C4 angle (degrees): relative energy (kJ/mol)
0: 10
15: 11
30: 11
45: 12
60: 13
75: 14
90: 15
105: 14
120: 12
135: 9
150: 5
165: 1
180: 0
195: 2
210: 5
225: 10
240: 13
255: 15
270: 15
285: 14
300: 13
315: 12
330: 11
345: 11